Geometry, calculated (isolated molecules, Å, at the energy minimum):

36
C11H21N3O
C 1.2705 0.3325 -1.8362
N 1.0176 0.2260 -0.3924
H 1.9593 2.1695 -4.7153
C -3.1882 -1.7919 2.4155
H 3.9250 1.2115 -1.3168
H -0.5741 -2.0075 2.6821
O 2.6016 1.5796 -4.3170
H 3.1865 2.9375 -2.8650
C -1.3826 0.7039 1.6313
H -2.2795 -3.2486 1.1699
H 0.4496 -0.1437 -2.3710
H -4.1506 -2.2676 2.2240
H -1.6722 0.0059 3.6666
C 1.4250 1.8268 -2.1906
H -2.8002 -2.2057 3.3607
H -2.6358 1.4062 3.2097
C -0.3417 -0.3750 1.3171
H -0.8496 1.6487 1.7517
H -2.0447 0.8173 0.7714
N -3.4307 -0.3594 2.5069
H -2.5264 -1.7080 0.3673
H 0.5899 -0.1576 1.8456
C -2.2638 0.4472 2.8498
C 2.7470 1.9406 -2.9448
H -0.0904 -2.4669 1.0687
C 3.6027 0.8648 -2.2998
H 0.5814 2.2078 -2.7656
H 2.9273 -1.0188 -1.3885
C -2.2145 -2.1677 1.3064
H 1.4859 2.4035 -1.2656
C -0.7635 -1.8105 1.6238
C 2.6327 -0.3095 -2.1604
H 2.5582 -0.8432 -3.1056
N -0.0793 -0.2851 -0.1294
H -4.1555 -0.1976 3.1918
H 4.4831 0.6351 -2.8961

Structure: O[C@@H]1CC[C@@H](/N=N/[C@@H]2CCCNCC2)C1

36
C11H21N3O
H -2.1610 -1.8979 1.2957
H -1.2779 0.5334 2.2703
C -3.2446 0.7737 1.4557
C -3.1577 -1.5887 -0.6127
C -1.9149 -1.5931 0.2750
H -1.3730 1.7495 1.0052
H -1.2182 -2.3396 -0.1109
C 3.5974 1.6902 -0.9253
C -1.1981 -0.2455 0.2780
H 4.3423 2.4821 -0.8859
H -5.1108 -0.7552 -0.8467
N 0.2160 -0.4743 0.6232
H 2.4689 -0.7209 1.0926
N 0.9949 0.1058 -0.1451
H 2.2955 2.0131 0.8211
H -4.7979 1.1805 0.2144
H -1.2447 0.1892 -0.7224
O 5.4170 0.1997 -0.7197
H 2.7915 1.9940 -1.5947
C -4.3228 -0.7610 -0.0930
C -1.7270 0.7604 1.2997
C 3.0300 1.3057 0.4395
H 3.6029 -1.6252 -0.8013
H 4.3743 0.3849 -2.4991
C 3.1445 -0.6604 -1.0161
H -2.8757 -1.2174 -1.6005
H -3.5076 -2.6152 -0.7428
N -3.9567 0.6239 0.1883
C 4.1891 0.3830 -1.4227
H -3.5330 1.7220 1.9096
H -3.5475 -0.0157 2.1567
H 3.8371 1.2205 1.1649
C 2.4085 -0.0815 0.2122
H 2.4279 -0.8048 -1.8263
H 5.7634 -0.6661 -0.9423
H -4.7322 -1.2490 0.8054

Structure: O[C@@H]1CC[C@@H](/N=N/[C@H]2CCCNCC2)C1

36
C11H21N3O
C 1.1898 2.0620 0.5837
H 3.2303 2.3844 -0.1181
H -1.0597 -4.8418 1.5647
H -0.5587 3.1649 1.3340
C 0.4451 3.3504 0.9547
C -1.6695 -1.4956 0.8848
C 0.0655 -1.8558 -1.0025
H 1.6416 1.5571 1.4370
H -2.6124 -1.7929 0.4192
H -1.9196 -0.7041 1.5939
H -1.6021 -2.7865 2.5869
H 0.3613 -1.3504 -1.9234
H 1.0137 3.8799 1.7208
C 1.8787 3.9574 -0.8419
C -1.2790 -4.0155 0.8878
N 0.2246 1.1507 -0.0519
H -0.1368 -3.5944 -2.2252
H -0.5206 2.7248 -1.2165
C -1.0888 -2.6973 1.6280
H -1.6684 -3.0340 -1.5635
H -0.0307 -2.5432 1.8455
H -0.5135 -5.0921 -0.6407
C 0.4504 4.1617 -0.3377
H -1.4027 -0.2773 -0.8646
H -2.3420 -4.0950 0.6077
H 2.5466 4.6359 -0.3085
N 0.1704 0.0330 0.4752
O -0.5158 3.6894 -1.2638
C -0.6037 -3.1872 -1.3291
H 2.1194 1.8447 -1.3613
C 2.2145 2.4946 -0.4919
C -0.7812 -0.8726 -0.1906
N -0.3994 -4.1621 -0.2629
H 0.9802 -2.0777 -0.4507
H 0.2176 5.2123 -0.1739
H 1.9549 4.1725 -1.9050

Structure: O[C@@H]1CC[C@H](/N=N/[C@@H]2CCCNCC2)C1

18
C6H7ClF2O2
F -1.0849 -1.8145 1.5732
C -0.5920 -0.4763 -0.2849
O -0.7650 -1.2522 -2.5863
H 0.3504 2.1495 -0.9303
F 0.4715 -2.5137 0.2116
H 1.3847 -0.3149 0.5093
C 0.5504 0.3532 0.2845
O 0.5910 0.4584 -2.0818
H 0.0175 0.4548 2.3707
C -0.7254 -1.8737 0.2617
H -1.4541 -2.4730 -0.2784
Cl -1.1536 2.2184 1.3714
H 1.0942 1.7544 1.8307
C -0.3001 -0.5071 -1.7767
H 1.9871 1.4510 -0.9645
C 0.9262 1.2251 -0.9142
C 0.2510 1.1276 1.5523
H -1.5490 0.0330 -0.1484

Structure: O=C1OC[C@@H](CCl)[C@@H]1C(F)F

22
C5H12N2O2S
H -2.7634 1.9842 -1.0677
C 1.0041 -1.8797 0.4324
O -0.8621 -0.8744 -1.7758
H -1.8260 0.8067 1.1186
C -1.9896 1.4623 -1.6224
H 1.4026 1.9614 0.5274
H 2.6814 0.7528 1.5973
H -2.2681 1.3571 -2.6684
N 0.4150 1.7296 0.5562
H 3.1748 -0.8943 1.2096
H 1.5729 -2.5269 1.0978
C -1.2243 0.0311 0.6517
H -1.4203 -0.9162 1.1473
H 2.8989 0.2670 -0.0987
S -1.8577 -0.1822 -1.0054
O -3.1744 -0.7360 -0.8824
H 1.3514 -2.0179 -0.5931
C 2.5543 -0.0625 0.8873
N 1.1750 -0.5007 0.8659
H -1.0284 1.9543 -1.5100
H -0.0354 -2.1797 0.4642
C 0.2193 0.4637 0.6684

Structure: CN(C)C(=N)CS(C)(=O)=O

16
C4H7BrO3Si
C -0.2237 -2.1351 -1.3170
O -2.4460 -1.3759 -1.6642
Si 0.7685 1.1450 2.0188
H 0.8411 2.5426 -0.0044
H -0.1989 0.1946 2.5898
H 0.5631 -1.7787 -1.9701
H -0.8341 2.2220 0.5066
H 2.0826 0.5032 1.8517
O -1.1400 0.0524 -0.5874
H 0.8932 2.3211 2.8982
C -1.3558 -1.1441 -1.2427
C 0.1488 1.7808 0.3479
H -0.6321 -3.0804 -1.6499
O 0.8893 0.4562 -1.5131
C 0.0640 0.7174 -0.6853
Br 0.5802 -2.4211 0.4209

Structure: O=C(C[SiH3])OC(=O)CBr